**Reaction enthalpies from bond strengths, computed (gas phase, 298.15 K, bond dissociation enthalpies in kJ/mol, from a machine-learned potential, ±1.8 kJ/mol)**

NC(Br)CO + hydrogen bromide, Br → NBr + OCCBr
Broken: N-C in NC(Br)CO 386.1, Br-H in hydrogen bromide, Br 364.7
Formed: N-Br in NBr 217.8, C-H in OCCBr 419.9
ΔH = 750.8 - 637.7 = 113.1 kJ/mol